Calculated bond dissociation enthalpy by substituent (isolated molecules, 298.15 K, ±0.03 eV):

substituent	molecule	product	bond dissociation enthalpy (eV)
2-thienyl	Clc1ccc(CSSCc2cccs2)cc1	Clc1ccc(CSS[CH]c2cccs2)cc1 + [H]	3.573
2-furyl	Clc1ccc(CSSCc2ccco2)cc1	Clc1ccc(CSS[CH]c2ccco2)cc1 + [H]	3.596
propynyl	CC#CCSSCc1ccc(Cl)cc1	CC#C[CH]SSCc1ccc(Cl)cc1 + [H]	3.661
phenoxy	Clc1ccc(CSSCOc2ccccc2)cc1	Clc1ccc(CSS[CH]Oc2ccccc2)cc1 + [H]	4.030
methylsulfonyl	CS(=O)(=O)CSSCc1ccc(Cl)cc1	CS(=O)(=O)[CH]SSCc1ccc(Cl)cc1 + [H]	4.120